# Bond lengths and angles of C=C[C@@H]1CC[C@@H](C#Cc2nncc3nnoc23)S1 (calculated, gas phase, atoms numbered as in the SMILES, hydrogens last)

bond,length (Å)
C1=C2,1.332
C2-C3,1.491
C3-C4,1.527
C4-C5,1.518
C5-C6,1.533
C6-C7,1.452
C7#C8,1.208
C8-C9,1.422
C9:N10,1.335
N10:N11,1.343
N11:C12,1.326
C12:C13,1.392
C13:N14,1.391
N14:N15,1.237
N15:O16,1.491
O16:C17,1.322
C6-S18,1.841
S18-C3,1.836
C17:C9,1.405
C17:C13,1.373
C1-H19,1.082
C1-H20,1.080
C2-H21,1.085
C3-H22,1.090
C4-H23,1.090
C4-H24,1.093
C5-H25,1.091
C5-H26,1.089
C6-H27,1.090
C12-H28,1.080

angle,value (degrees)
C1-C2-C3,123.6
C2-C3-C4,114.1
C2-C3-S18,110.0
C4-C3-S18,104.8
C3-C4-C5,106.6
C4-C5-C6,105.9
C5-C6-C7,113.4
C5-C6-S18,105.4
C7-C6-S18,110.9
C6-C7-C8,178.5
C7-C8-C9,177.8
C8-C9-N10,118.9
C8-C9-C17,122.2
N10-C9-C17,118.8